# Conformers of C=C[C@H](OC/C=C/COC)OC(C)=O, computed (isolated molecules, atoms numbered as in the SMILES, hydrogens last, ±0.4 kJ/mol)

| conformer | shape | energy above the lowest (kJ/mol) |
| --- | --- | --- |
| 1 | C1-C2-C3-O4 -132°; C2-C3-O4-C5 157°; C3-O4-C5-C6 61°; O4-C5-C6-C7 -120°; C6-C7-C8-O9 5° | 0.0 |
| 2 | C1-C2-C3-O4 -126°; C2-C3-O4-C5 164°; C3-O4-C5-C6 -72°; O4-C5-C6-C7 117°; C6-C7-C8-O9 1° | 0.2 |
| 3 | C1-C2-C3-O4 -128°; C2-C3-O4-C5 165°; C3-O4-C5-C6 -74°; O4-C5-C6-C7 119°; C6-C7-C8-O9 -121° | 2.4 |
| 4 | C1-C2-C3-O4 -131°; C2-C3-O4-C5 165°; C3-O4-C5-C6 -77°; O4-C5-C6-C7 -9°; C6-C7-C8-O9 -122° | 4.0 |
| 5 | C1-C2-C3-O4 -127°; C2-C3-O4-C5 164°; C3-O4-C5-C6 99°; O4-C5-C6-C7 3°; C6-C7-C8-O9 -125° | 6.2 |